Computed enthalpies of homolysis (gas phase, 298.15 K, some bonds left out, ±0.02 eV):

**Fc1cc(Br)no1**

bond: radicals formed, enthalpy of homolysis (eV)
C-Br: Fc1c[c]no1 + bromine atom ([Br]), 3.579
C-H: Fc1[c]c(Br)no1 + hydrogen atom ([H]), 5.386
C-F: fluorine atom ([F]) + Brc1c[c]on1, 5.591

**CSCC=CS(C)(=O)=O**

C-S: C[S] + [CH2]C=CS(C)(=O)=O, 2.575
C-S: CSCC=C[S](=O)=O + methyl radical ([CH3]), 3.127
C-S: methyl radical ([CH3]) + CS(=O)(=O)C=CC[S], 3.266
C-H: CS[CH]C=CS(C)(=O)=O + hydrogen atom ([H]), 3.491
C-S: [CH]=CCSC + C[S](=O)=O, 3.536
C-H: [CH2]SCC=CS(C)(=O)=O + hydrogen atom ([H]), 4.100
C-C: [CH2]SC + [CH]=CS(C)(=O)=O, 4.118
C-H: [CH2]S(=O)(=O)C=CCSC + hydrogen atom ([H]), 4.518
C-H: CSC[C]=CS(C)(=O)=O + hydrogen atom ([H]), 4.662
C-H: CSCC=[C]S(C)(=O)=O + hydrogen atom ([H]), 4.798

**CS(=O)C(=O)C1CO1**

C-S: C[S]=O + O=[C]C1CO1, 1.901
C-S: methyl radical ([CH3]) + O=[S]C(=O)C1CO1, 2.285
C-H: CS(=O)C(=O)[C]1CO1 + hydrogen atom ([H]), 4.095
C-H: [CH2]S(=O)C(=O)C1CO1 + hydrogen atom ([H]), 4.357
C-H: CS(=O)C(=O)C1[CH]O1 + hydrogen atom ([H]), 4.514

**CC(S)CCC#N**

C-S: C[CH]CCC#N + sulfanyl radical ([SH]), 3.233
C-C: [CH2]C(C)S + [CH2]C#N, 3.597
C-C: methyl radical ([CH3]) + N#CCC[CH]S, 3.676
C-C: C[CH]S + [CH2]CC#N, 3.697
S-H: CC([S])CCC#N + hydrogen atom ([H]), 3.804
C-H: C[C](S)CCC#N + hydrogen atom ([H]), 4.053
C-H: CC(S)C[CH]C#N + hydrogen atom ([H]), 4.055
C-H: CC(S)[CH]CC#N + hydrogen atom ([H]), 4.305
C-H: [CH2]C(S)CCC#N + hydrogen atom ([H]), 4.402
C-C: [CH2]CC(C)S + [C]#N, 5.277

**CC(=O)OCSCO**

C-S: CC(=O)OC[S] + [CH2]O, 3.219
C-S: [CH2]OC(C)=O + OC[S], 3.273
C-O: CC([O])=O + [CH2]SCO, 3.635
C-O: [CH2]SCOC(C)=O + hydroxyl radical ([OH]), 3.957
C-H: CC(=O)OCS[CH]O + hydrogen atom ([H]), 4.026
C-C: methyl radical ([CH3]) + O=[C]OCSCO, 4.168
C-H: CC(=O)O[CH]SCO + hydrogen atom ([H]), 4.213
C-O: acetyl radical (C[C]=O) + [O]CSCO, 4.257
C-H: [CH2]C(=O)OCSCO + hydrogen atom ([H]), 4.276
O-H: CC(=O)OCSC[O] + hydrogen atom ([H]), 4.657

**COc1cnccc1S**

C-O: methyl radical ([CH3]) + [O]c1cnccc1S, 2.627
S-H: COc1cnccc1[S] + hydrogen atom ([H]), 3.674
C-S: COc1[c]ccnc1 + sulfanyl radical ([SH]), 3.845
C-H: [CH2]Oc1cnccc1S + hydrogen atom ([H]), 4.264
C-O: methoxy radical (C[O]) + Sc1[c]cncc1, 4.446
C-H: COc1[c]nccc1S + hydrogen atom ([H]), 4.565
C-H: COc1cn[c]cc1S + hydrogen atom ([H]), 4.691
C-H: COc1cnc[c]c1S + hydrogen atom ([H]), 4.918

**Nc1ccc(CS)cc1**

C-S: [CH2]c1ccc(N)cc1 + sulfanyl radical ([SH]), 2.671
C-H: Nc1ccc([CH]S)cc1 + hydrogen atom ([H]), 3.633
S-H: Nc1ccc(C[S])cc1 + hydrogen atom ([H]), 3.770
N-H: [NH]c1ccc(CS)cc1 + hydrogen atom ([H]), 3.921
C-C: Nc1cc[c]cc1 + [CH2]S, 4.218
C-N: amino radical ([NH2]) + SCc1cc[c]cc1, 4.521
C-H: Nc1c[c]c(CS)cc1 + hydrogen atom ([H]), 4.896
C-H: Nc1[c]cc(CS)cc1 + hydrogen atom ([H]), 4.907